**Electron affinities of radicals, computed (isolated molecules, 298.15 K, ±1.9 kJ/mol)**

radical,anion,electron affinity (kJ/mol)
C#CCC[CH]C(=O)O,C#CCC[CH-]C(=O)O,185
CC(C)c1ccc2c(c1)[N]C(F)=N2,CC(C)c1ccc2nc(F)[n-]c2c1,317
C#CCCCC([O])=O,C#CCCCC(=O)[O-],341
[C]#CCCCC(=O)O,[C-]#CCCCC(=O)O,344
[O]C(=O)C1CCCC(C(=O)O)O1,O=C([O-])C1CCCC(C(=O)O)O1,424